**Geometry and vibrations (computed, isolated molecules, Å, at the energy minimum)**

**C=C/C=C(\C(=O)C(N)=O)c1ccc(Cl)cc1, C12H10ClNO2**

Harmonic vibrations (cm^-1): 39, 42, 47, 55, 82, 123, 144, 160, 211, 246, 272, 299, 335, 343, 365, 392, 414, 425, 474, 496, 517, 567, 607, 640, 652, 678, 686, 733, 744, 833, 837, 844, 929, 944, 948, 961, 968, 980, 1022, 1035, 1085, 1119, 1125, 1128, 1200, 1212, 1285, 1293, 1325, 1327, 1352, 1397, 1430, 1461, 1531, 1604, 1611, 1626, 1645, 1672, 1730, 1780, 3146, 3148, 3169, 3192, 3203, 3213, 3214, 3247, 3594, 3732
Zero-point energy: 121.4 kcal/mol
Entropy at 298.15 K (vibrations below 60 cm^-1 counted as 60): 525.1 J/(mol K)
Rotational constants (GHz): 0.751, 0.267, 0.216

26
C=C/C=C(\C(=O)C(N)=O)c1ccc(Cl)cc1
C -0.758 -1.643 0.947
C 1.008 -0.867 -1.388
C 1.515 -0.577 -2.714
C 0.423 -0.001 -0.532
C 0.276 1.438 -0.880
C -0.352 0.000 3.156
Cl -1.582 -1.705 4.847
H -1.740 -2.978 2.318
H 2.442 -1.310 -4.466
H 2.158 -2.549 -3.123
H 1.093 -1.900 -1.066
O -2.089 1.391 -0.431
N -1.063 3.421 -0.627
H -1.930 3.925 -0.594
H 0.625 1.329 1.800
H -0.950 -2.266 0.084
C -1.214 -2.043 2.194
H -0.227 3.870 -0.955
C -1.101 2.072 -0.609
C 2.067 -1.530 -3.478
H -0.198 0.628 4.020
O 1.144 2.113 -1.396
C 0.102 0.386 1.902
H 1.449 0.437 -3.081
C -1.007 -1.216 3.290
C -0.090 -0.428 0.783

**C=C/C=N/OC(=O)CBr, C5H6BrNO2**

Harmonic vibrations (cm^-1): 35, 80, 99, 127, 145, 188, 291, 320, 394, 449, 536, 579, 648, 671, 767, 863, 908, 952, 967, 976, 1012, 1026, 1126, 1212, 1246, 1291, 1308, 1355, 1461, 1463, 1635, 1689, 1827, 3138, 3139, 3156, 3194, 3219, 3255
Zero-point energy: 66.8 kcal/mol
Entropy at 298.15 K (vibrations below 60 cm^-1 counted as 60): 418.7 J/(mol K)
Rotational constants (GHz): 1.629, 0.590, 0.453

15
C=C/C=N/OC(=O)CBr
O -1.407 -0.297 0.601
C 1.595 -0.857 -1.244
C -1.353 2.080 1.250
C 2.215 -1.921 -1.765
H -0.900 2.342 0.303
H 2.001 0.140 -1.344
H 1.802 -2.915 -1.662
Br 0.076 2.042 2.560
N -0.210 0.070 -0.054
H -0.099 -1.963 -0.364
H -2.072 2.814 1.587
C -2.037 0.740 1.224
O -3.100 0.530 1.729
H 3.142 -1.819 -2.307
C 0.348 -0.985 -0.515

**C=C/C=N\OC(=O)CBr, C5H6BrNO2**

Harmonic vibrations (cm^-1): 28, 72, 109, 130, 142, 157, 299, 356, 419, 476, 534, 593, 701, 704, 767, 873, 913, 934, 950, 966, 982, 1028, 1127, 1206, 1246, 1291, 1318, 1341, 1452, 1460, 1641, 1692, 1827, 3140, 3153, 3173, 3221, 3222, 3253
Zero-point energy: 67.0 kcal/mol
Entropy at 298.15 K (vibrations below 60 cm^-1 counted as 60): 417.5 J/(mol K)
Rotational constants (GHz): 1.959, 0.551, 0.461

15
C=C/C=N\OC(=O)CBr
H 1.644 -1.013 -2.078
O 0.923 0.169 0.246
C -2.748 1.439 1.228
H -2.046 0.044 -0.928
C -1.509 1.010 0.964
N -0.101 -0.178 -0.668
H -3.565 1.248 0.545
C 2.234 -1.316 -1.223
C -1.228 0.269 -0.254
C 2.143 -0.351 -0.072
H 3.280 -1.451 -1.462
H -2.970 1.992 2.128
O 3.082 -0.023 0.591
Br 1.553 -3.041 -0.659
H -0.692 1.201 1.642

**C=C(C)[C@H]1C[C@H]2CCC[C@@H]1C2, C11H18**

Harmonic vibrations (cm^-1): 74, 110, 171, 190, 262, 283, 341, 348, 371, 427, 455, 473, 518, 559, 665, 717, 756, 784, 815, 828, 878, 902, 907, 910, 916, 966, 972, 999, 1017, 1024, 1050, 1057, 1072, 1087, 1098, 1124, 1144, 1179, 1186, 1226, 1260, 1268, 1287, 1300, 1306, 1332, 1348, 1356, 1362, 1379, 1390, 1397, 1400, 1414, 1450, 1485, 1489, 1491, 1498, 1502, 1505, 1520, 1700, 2993, 3020, 3020, 3028, 3031, 3047, 3060, 3062, 3063, 3066, 3074, 3084, 3089, 3093, 3108, 3124, 3150, 3237
Zero-point energy: 168.2 kcal/mol
Entropy at 298.15 K (vibrations below 60 cm^-1 counted as 60): 403.8 J/(mol K)
Rotational constants (GHz): 1.829, 0.902, 0.892

29
C=C(C)[C@H]1C[C@H]2CCC[C@@H]1C2
H -0.661 -1.001 -2.554
H 1.964 0.532 -0.295
C 0.618 -1.373 1.222
H 1.083 -0.430 1.515
H 1.703 -1.581 -2.061
H 1.561 0.791 -1.978
H -1.410 -2.048 0.895
C 0.670 2.321 1.152
C -1.033 -0.463 -0.488
H -0.758 -2.406 -1.481
H -2.093 -0.272 -0.665
C -1.741 2.329 0.635
H 0.481 3.058 1.920
C -0.194 0.826 -0.687
H 2.460 -1.929 0.246
H 1.122 -3.017 -0.092
H -2.401 1.517 0.944
H -1.288 -0.476 1.667
C 1.221 0.313 -1.060
H -1.774 3.106 1.396
C -0.336 1.839 0.418
C -0.421 -1.371 -1.554
C 1.071 -1.211 -1.253
H 0.690 -2.031 2.089
C 1.387 -1.965 0.041
H 1.695 2.011 1.013
H -0.613 1.304 -1.580
C -0.852 -1.107 0.889
H -2.149 2.735 -0.293

**C=C(C)[C@H]1C[C@@H]2CCC[C@H]1C2, C11H18**

Harmonic vibrations (cm^-1): 78, 110, 174, 230, 247, 256, 314, 349, 365, 437, 450, 504, 538, 562, 705, 718, 733, 801, 813, 855, 878, 894, 907, 910, 923, 935, 968, 1001, 1015, 1040, 1048, 1058, 1070, 1082, 1085, 1121, 1133, 1168, 1182, 1226, 1256, 1282, 1292, 1299, 1315, 1330, 1333, 1357, 1363, 1369, 1375, 1391, 1397, 1416, 1457, 1484, 1489, 1491, 1497, 1501, 1508, 1518, 1694, 3021, 3021, 3031, 3036, 3044, 3046, 3050, 3061, 3065, 3067, 3070, 3084, 3091, 3094, 3095, 3124, 3138, 3226
Zero-point energy: 168.2 kcal/mol
Entropy at 298.15 K (vibrations below 60 cm^-1 counted as 60): 403.2 J/(mol K)
Rotational constants (GHz): 2.070, 0.822, 0.769

29
C=C(C)[C@H]1C[C@@H]2CCC[C@H]1C2
H -2.366 0.323 1.343
H 1.618 -1.895 -1.584
H 1.103 -3.883 1.226
C -0.076 2.557 -0.003
H 0.071 -0.116 -2.170
H 1.754 0.905 1.041
C 0.867 -2.501 -1.075
H -1.627 -1.017 -0.575
C 0.794 -2.856 1.368
H 1.203 -3.536 -1.082
C 0.640 1.447 -0.776
H -2.652 1.223 -0.139
H -0.016 -0.500 1.613
C -1.868 0.833 0.516
C 1.319 0.433 0.159
H -1.143 1.160 -2.028
H -1.666 2.774 1.450
C 0.217 -0.597 0.551
H 0.653 3.218 0.472
C 0.635 -2.028 0.331
H 1.352 1.887 -1.475
H -0.049 -2.436 -1.665
H -0.641 3.165 -0.715
H -0.429 1.630 1.902
C -0.406 0.577 -1.475
H 0.619 -2.523 2.382
H 2.131 -0.071 -0.367
C -1.017 -0.161 -0.281
C -1.021 1.987 1.056

**CCOCOC(C)=O, C5H10O3**

Harmonic vibrations (cm^-1): 49, 76, 82, 85, 144, 233, 258, 322, 395, 437, 577, 619, 658, 822, 860, 879, 977, 1043, 1055, 1073, 1121, 1174, 1194, 1212, 1281, 1313, 1344, 1404, 1408, 1440, 1451, 1480, 1487, 1494, 1508, 1512, 1530, 1803, 3024, 3052, 3066, 3067, 3073, 3133, 3138, 3142, 3165, 3183
Zero-point energy: 95.6 kcal/mol
Entropy at 298.15 K (vibrations below 60 cm^-1 counted as 60): 405.3 J/(mol K)
Rotational constants (GHz): 3.934, 1.110, 1.024

18
CCOCOC(C)=O
H 1.567 -2.476 1.042
C 1.326 -0.375 1.219
H -3.437 0.119 -0.834
H 1.649 1.445 -1.350
H -1.178 -0.482 -0.007
O 0.694 0.336 1.956
O -0.223 0.777 -1.341
H -2.407 -0.381 -2.180
C -1.347 0.467 -0.521
H -1.465 1.241 0.241
C -2.556 0.380 -1.418
H 0.745 1.762 0.180
C 1.997 -1.656 1.613
H -2.734 1.333 -1.911
C 0.927 1.064 -0.638
H 3.056 -1.606 1.369
H 1.860 -1.826 2.674
O 1.527 -0.123 -0.094